# Conformers (computed, gas phase, atoms numbered as in the SMILES, hydrogens last, ±0.4 kJ/mol)

## FC(F)(F)[C@@H]1CCCCSC1

| conformer | shape | energy above the lowest (kJ/mol) |
| --- | --- | --- |
| 1 | F1-C2-C5-C6 -178° | 0.00 |
| 2 | F1-C2-C5-C6 -178° | 1.15 |
| 3 | F1-C2-C5-C6 -174° | 5.58 |
| 4 | F1-C2-C5-C6 -167° | 13.98 |

## CSCCCB(O)O

| conformer | shape | energy above the lowest (kJ/mol) |
| --- | --- | --- |
| 1 | C1-S2-C3-C4 72°; S2-C3-C4-C5 -179°; C3-C4-C5-B6 68°; C4-C5-B6-O7 -158°; C5-B6-O7-H18 3° | 0.00 |
| 2 | C1-S2-C3-C4 -178°; S2-C3-C4-C5 -178°; C3-C4-C5-B6 -67°; C4-C5-B6-O7 164°; C5-B6-O7-H18 -2° | 2.56 |
| 3 | C1-S2-C3-C4 73°; S2-C3-C4-C5 -175°; C3-C4-C5-B6 67°; C4-C5-B6-O7 -156°; C5-B6-O7-H18 -177° | 3.05 |

## CSN1CCN(O)CC1

| conformer | shape | energy above the lowest (kJ/mol) |
| --- | --- | --- |
| 1 | C1-S2-N3-C4 66°; C5-N6-O7-H17 -122°; S2 on N3 equatorial; O7 on N6 equatorial | 0.00 |
| 2 | C1-S2-N3-C4 -65°; C5-N6-O7-H17 -122°; S2 on N3 equatorial; O7 on N6 axial | 3.81 |
| 3 | C1-S2-N3-C4 -119°; C5-N6-O7-H17 -122°; S2 on N3 equatorial; O7 on N6 equatorial | 4.61 |
| 4 | C1-S2-N3-C4 66°; C5-N6-O7-H17 60°; S2 on N3 equatorial; O7 on N6 equatorial | 8.28 |

## CN[C@@H]1SCN(C(=O)O)C[C@@H]1C(=O)N[C@@H]1CCCOC1

| conformer | shape | energy above the lowest (kJ/mol) |
| --- | --- | --- |
| 1 | C1-N2-C3-S4 53°; C5-N6-C7-O8 1°; N6-C7-O9-H28 -179°; C10-C11-C12-O13 68°; C11-C12-N14-C15 173°; N14 on C15 axial; hydrogen bond N14-H···N2 1.98 Å | 0.00 |
| 2 | C1-N2-C3-S4 -73°; C5-N6-C7-O8 -172°; N6-C7-O9-H28 178°; C10-C11-C12-O13 -51°; C11-C12-N14-C15 173°; N14 on C15 axial; hydrogen bond N2-H···O13 2.19 Å | 2.62 |
| 3 | C1-N2-C3-S4 -71°; C5-N6-C7-O8 -172°; N6-C7-O9-H28 178°; C10-C11-C12-O13 -69°; C11-C12-N14-C15 180°; N14 on C15 axial; hydrogen bond N2-H···O13 2.12 Å | 3.30 |
| 4 | C1-N2-C3-S4 -71°; C5-N6-C7-O8 2°; N6-C7-O9-H28 180°; C10-C11-C12-O13 -176°; C11-C12-N14-C15 -176°; N14 on C15 equatorial | 10.10 |
| 5 | C1-N2-C3-S4 -66°; C5-N6-C7-O8 4°; N6-C7-O9-H28 -179°; C10-C11-C12-O13 88°; C11-C12-N14-C15 179°; hydrogen bond N14-H···N2 2.02 Å | 18.73 |

## CN[C@@H]1SCN(C(=O)O)C[C@@H]1C(=O)N[C@H]1CCCOC1

| conformer | shape | energy above the lowest (kJ/mol) |
| --- | --- | --- |
| 1 | C1-N2-C3-S4 -64°; C5-N6-C7-O8 167°; N6-C7-O9-H28 -178°; C10-C11-C12-O13 72°; C11-C12-N14-C15 178°; N14 on C15 equatorial; hydrogen bond N14-H···N2 1.98 Å | 0.00 |
| 2 | C1-N2-C3-S4 -64°; C5-N6-C7-O8 167°; N6-C7-O9-H28 -178°; C10-C11-C12-O13 75°; C11-C12-N14-C15 180°; hydrogen bond N14-H···N2 1.98 Å | 24.12 |
| 3 | C1-N2-C3-S4 -66°; C5-N6-C7-O8 167°; N6-C7-O9-H28 -178°; C10-C11-C12-O13 84°; C11-C12-N14-C15 -179°; hydrogen bond N14-H···N2 1.97 Å | 24.49 |
| 4 | C1-N2-C3-S4 -70°; C5-N6-C7-O8 -16°; N6-C7-O9-H28 176°; C10-C11-C12-O13 -97°; C11-C12-N14-C15 12°; hydrogen bond N2-H···O13 2.01 Å | 25.74 |
| 5 | C1-N2-C3-S4 -76°; C5-N6-C7-O8 -16°; N6-C7-O9-H28 176°; C10-C11-C12-O13 -41°; C11-C12-N14-C15 -6°; hydrogen bond N2-H···O13 2.17 Å | 30.97 |

## CN[C@@H]1SCN(C(=O)O)C[C@H]1C(=O)N[C@H]1CCCOC1

| conformer | shape | energy above the lowest (kJ/mol) |
| --- | --- | --- |
| 1 | C1-N2-C3-S4 -64°; C5-N6-C7-O8 169°; N6-C7-O9-H28 -180°; C10-C11-C12-O13 -7°; C11-C12-N14-C15 -179°; N14 on C15 equatorial; hydrogen bond N14-H···N2 2.05 Å | 0.00 |
| 2 | C1-N2-C3-S4 -65°; C5-N6-C7-O8 169°; N6-C7-O9-H28 -179°; C10-C11-C12-O13 3°; C11-C12-N14-C15 -173°; N14 on C15 equatorial; hydrogen bond N14-H···N2 2.07 Å | 0.96 |
| 3 | C1-N2-C3-S4 -64°; C5-N6-C7-O8 168°; N6-C7-O9-H28 -180°; C10-C11-C12-O13 -4°; C11-C12-N14-C15 -176°; N14 on C15 equatorial; hydrogen bond N14-H···N2 2.04 Å | 0.97 |
| 4 | C1-N2-C3-S4 -66°; C5-N6-C7-O8 -11°; N6-C7-O9-H28 178°; C10-C11-C12-O13 70°; C11-C12-N14-C15 -180°; N14 on C15 equatorial | 5.72 |
| 5 | C1-N2-C3-S4 -69°; C5-N6-C7-O8 15°; N6-C7-O9-H28 -177°; C10-C11-C12-O13 -24°; C11-C12-N14-C15 180°; hydrogen bond N14-H···N2 1.92 Å | 9.78 |